Isomers of C9H15ClFNO3, computed (isolated molecules, 298.15 K, ±0.2 kcal/mol)

isomer: ΔH relative to the lowest isomer listed (kcal/mol)
CC(=O)N[C@@H](Cl)[C@@](C)(F)C1COCOC1: 0.0
CC(=O)N[C@@H](Cl)[C@](C)(F)C1COCOC1: 1.0